Computed geometry and vibrations (gas phase, Å, at the energy minimum):

**OB(O)C[P@H][C@@H]1CO1, C3H8BO3P**

16
C3H8BO3P
H -2.322 1.066 -0.222
B -0.595 1.569 1.028
H -0.824 2.955 2.348
H 1.279 -2.749 0.314
C 1.574 -2.087 -0.490
C 0.605 -1.106 -0.989
H 0.735 -0.742 -2.003
O 0.621 1.263 1.548
P -1.053 -0.982 -0.210
O 1.692 -0.712 -0.119
O -1.310 2.573 1.613
H 2.360 -2.436 -1.146
H -1.752 -1.279 -1.403
H 1.088 0.545 1.103
H -0.845 1.271 -1.148
C -1.252 0.852 -0.223

Frequencies (harmonic, cm-1): 50, 82, 129, 165, 186, 298, 319, 384, 447, 536, 626, 645, 685, 746, 770, 816, 816, 870, 899, 920, 994, 1044, 1081, 1106, 1121, 1161, 1172, 1178, 1269, 1347, 1377, 1420, 1446, 1520, 2390, 3034, 3099, 3121, 3127, 3223, 3712, 3849
Zero-point energy: 318.1 kJ/mol
Entropy at 298.15 K (vibrations below 60 cm^-1 counted as 60): 392.9 J/(mol K)
Rotational constants (GHz): 3.063, 1.095, 0.867

**CC(C)CC(=N)OCC=O, C7H13NO2**

23
C7H13NO2
H 0.172 0.827 1.596
H -1.482 0.454 2.082
H 2.814 0.308 -2.236
H -0.128 -0.361 2.864
H -1.356 1.956 -0.981
O 1.040 -0.018 -1.352
H -1.518 -3.026 0.625
C -0.569 -1.089 0.875
H -1.129 -2.622 2.298
C -1.070 -0.556 -0.472
H -2.496 -1.845 1.501
C 2.400 1.963 -0.963
N -0.409 1.726 -1.260
O 3.099 2.885 -1.291
H -2.070 -0.136 -0.350
H 2.081 1.811 0.083
C -1.479 -2.213 1.350
H 1.517 1.385 -2.815
H -1.135 -1.379 -1.186
H 0.434 -1.492 0.717
C 1.951 0.902 -1.942
C -0.493 0.023 1.912
C -0.175 0.496 -1.053

Frequencies (harmonic, cm-1): 32, 51, 66, 90, 165, 190, 228, 250, 302, 308, 357, 384, 409, 431, 517, 642, 709, 759, 842, 865, 876, 922, 937, 973, 982, 1058, 1066, 1101, 1130, 1142, 1157, 1203, 1254, 1291, 1310, 1347, 1375, 1380, 1404, 1412, 1419, 1426, 1467, 1479, 1493, 1502, 1512, 1515, 1709, 1793, 2944, 3027, 3029, 3042, 3052, 3079, 3096, 3099, 3107, 3114, 3117, 3141, 3534
Zero-point energy: 518.0 kJ/mol
Entropy at 298.15 K (vibrations below 60 cm^-1 counted as 60): 443.6 J/(mol K)
Rotational constants (GHz): 2.699, 0.639, 0.613